**Computed effects of one substituent (isolated molecules, 298.15 K, ±0.6 kcal/mol)**

Bond dissociation enthalpy:

| substituent | molecule | product | bond dissociation enthalpy (kcal/mol) |
| --- | --- | --- | --- |
| methoxy | COc1ccccc1 | COc1[c]cccc1 + [H] | 112.5 |
| phenyl | c1ccc(-c2ccccc2)cc1 | [c]1ccccc1-c1ccccc1 + [H] | 112.5 |
| 2-hydroxyethyl | OCCc1ccccc1 | OCCc1[c]cccc1 + [H] | 112.5 |
| phosphonooxy | O=P(O)(O)Oc1ccccc1 | O=P(O)(O)Oc1[c]cccc1 + [H] | 115.1 |
| dimethoxyphosphoryloxy | COP(=O)(OC)Oc1ccccc1 | COP(=O)(OC)Oc1[c]cccc1 + [H] | 115.4 |

Loss of water:

| substituent | molecule | product | reaction enthalpy (kcal/mol) |
| --- | --- | --- | --- |
| trimethylsilyl | Cc1ccc(CC(O)[Si](C)(C)C)cc1 | Cc1ccc(C=C[Si](C)(C)C)cc1 + O | 3.4 |
| cyano | Cc1ccc(CC(O)C#N)cc1 | Cc1ccc(C=CC#N)cc1 + O | 4.3 |
| amino | Cc1ccc(CC(N)O)cc1 | Cc1ccc(C=CN)cc1 + O | 10.2 |
| methoxy | COC(O)Cc1ccc(C)cc1 | COC=Cc1ccc(C)cc1 + O | 14.1 |
| acetoxy | CC(=O)OC(O)Cc1ccc(C)cc1 | CC(=O)OC=Cc1ccc(C)cc1 + O | 17.0 |

Proton affinity:

| substituent | molecule | product | proton affinity (kcal/mol) |
| --- | --- | --- | --- |
| fluoro | CC(=O)OCNC(=O)NCF | CC(=O)OCNC(=[OH+])NCF | 216.2 |
| hydroxy | CC(=O)OCNC(=O)NCO | CC(=O)OCNC(=[OH+])NCO | 217.4 |
| mercapto | CC(=O)OCNC(=O)NCS | CC(=O)OCNC(=[OH+])NCS | 218.7 |
| acetyl | CC(=O)CNC(=O)NCOC(C)=O | CC(=O)CNC(=[OH+])NCOC(C)=O | 224.4 |
| carbamoyl | CC(=O)OCNC(=O)NCC(N)=O | CC(=O)OCNC(=[OH+])NCC(N)=O | 227.8 |